Calculated positions (Å), relaxed molecules. Atoms in no particular order

18
C7H7NO3
O 0.523 -0.972 1.461
C 0.082 -0.773 0.327
H -0.870 -0.815 2.397
H 0.528 -1.336 -1.690
C 2.357 1.367 -0.630
O 0.544 1.137 -2.171
N -4.684 0.130 0.756
H 1.930 -1.285 -0.569
C -2.173 -0.414 1.145
H 3.312 0.941 -0.941
C -1.318 -0.464 0.093
H -1.675 -0.260 -0.903
H 2.327 2.422 -0.884
C 1.245 0.635 -1.323
O -1.842 -0.629 2.408
C -3.569 -0.112 0.943
C 1.003 -0.803 -0.869
H 2.282 1.228 0.449

Bonds of each atom but hydrogen, with their lengths:
O1: C2 1.233
C2: O1 1.233, C11 1.453, C17 1.510
C5: H10 1.091, H13 1.086, C14 1.501, H18 1.090
O6: C14 1.209
N7: C16 1.156
C9: C11 1.357, O15 1.323, C16 1.443
C11: C2 1.453, C9 1.357, H12 1.078
C14: C5 1.501, O6 1.209, C17 1.527
O15: H3 0.990, C9 1.323
C16: N7 1.156, C9 1.443
C17: C2 1.510, H4 1.088, H8 1.087, C14 1.527

Double bonds: O1=C2, O6=C14, C9=C11
Triple bond: N7#C16

SMILES: CC(=O)CC(=O)/C=C(\O)C#N

Atoms in the order of the SMILES: C5, C14, O6, C17, C2, O1, C11, C9, O15, C16, N7

23
C9H9N3OS
H 0.462 -2.643 -0.416
C 3.721 -0.792 -0.968
C 2.650 -0.074 -0.451
C -1.693 0.693 0.963
H -4.735 2.597 0.444
H 2.769 0.981 -0.248
C 1.371 -2.081 -0.569
N 0.361 1.119 1.009
C 0.271 -0.044 0.312
H 2.462 -3.751 -1.357
S -3.440 0.815 1.279
C -1.075 -0.355 0.264
N 3.665 -2.085 -1.291
H -3.059 3.113 0.818
H -1.562 -1.185 -0.216
N -0.826 1.583 1.429
H 4.670 -0.299 -1.140
O -4.056 -0.278 0.491
C 1.438 -0.729 -0.235
H 1.195 1.603 1.286
H -3.402 2.169 -0.672
C 2.497 -2.702 -1.091
C -3.680 2.343 0.364

Bonds of each atom but hydrogen, with their lengths:
C2: C3 1.389, N13 1.334, H17 1.083
C3: C2 1.389, H6 1.081, C19 1.394
C4: S11 1.780, C12 1.403, N16 1.327
C7: H1 1.080, C19 1.394, C22 1.388
N8: C9 1.359, N16 1.342, H20 1.003
C9: N8 1.359, C12 1.382, C19 1.460
S11: C4 1.780, O18 1.482, C23 1.797
C12: C4 1.403, C9 1.382, H15 1.075
N13: C2 1.334, C22 1.336
N16: C4 1.327, N8 1.342
O18: S11 1.482
C19: C3 1.394, C7 1.394, C9 1.460
C22: C7 1.388, H10 1.083, N13 1.336
C23: H5 1.088, S11 1.797, H14 1.088, H21 1.087

Double bond: S11=O18
Aromatic bonds: C2:C3, C2:N13, C3:C19, C4:C12, C4:N16, C7:C19, C7:C22, N8:C9, N8:N16, C9:C12, N13:C22

SMILES: C[S@@](=O)c1cc(-c2ccncc2)[nH]n1

Atoms in the order of the SMILES: C23, S11, O18, C4, C12, C9, C19, C7, C22, N13, C2, C3, N8, N16

16
C6H7NO2
H 3.141 1.048 -0.280
H 2.169 0.160 -1.450
C -3.965 0.590 -0.386
H -4.867 1.088 -0.645
N -0.590 -0.265 -0.133
O 1.301 1.812 -0.543
C 1.746 -0.306 0.617
C 2.139 0.680 -0.486
H 0.403 1.483 -0.661
H 1.564 0.266 1.529
C -1.741 -0.657 0.263
C 0.506 -1.088 0.285
O 0.428 -2.292 0.299
H -1.849 -1.537 0.896
H 2.544 -1.021 0.801
C -2.930 0.039 -0.106

Bonds of each atom but hydrogen, with their lengths:
C3: H4 1.062, C16 1.205
N5: C11 1.279, C12 1.433
O6: C8 1.410, H9 0.964
C7: C8 1.531, H10 1.092, C12 1.503, H15 1.087
C8: H1 1.087, H2 1.096, O6 1.410, C7 1.531
C11: N5 1.279, H14 1.089, C16 1.426
C12: N5 1.433, C7 1.503, O13 1.207
O13: C12 1.207
C16: C3 1.205, C11 1.426

Double bonds: N5=C11, C12=O13
Triple bond: C3#C16

SMILES: C#C/C=N/C(=O)CCO

Atoms in the order of the SMILES: C3, C16, C11, N5, C12, O13, C7, C8, O6